Bonds broken and formed, calculated (gas phase, 298.15 K, bond dissociation enthalpies in kJ/mol, ±1.9 kJ/mol):

CSc1nnco1 + F (hydrogen fluoride) → CF (fluoromethane) + Sc1nnco1
Broken: C-S in CSc1nnco1 301, F-H in F (hydrogen fluoride) 570
Formed: C-F in CF (fluoromethane) 461, S-H in Sc1nnco1 347
ΔH = 871 - 808 = 63 kJ/mol